Heats of reaction (calculated, isolated molecules, 298.15 K, ±0.03 eV)

reaction: type | heat of reaction (eV) | ΔG (eV)
C#CCC=CC=CC=O + hydrogen chloride, Cl ⇌ C#CCC=CCC(Cl)C=O: addition of hydrogen chloride to the C=C bond | -0.221 | 0.234
C#CCC=CC=CC=O + hydrogen chloride, Cl ⇌ C#CCC=CC(Cl)CC=O: addition of hydrogen chloride to the C=C bond | -0.239 | 0.207
C#CCC=CC=CC=O + hydrogen peroxide, OO ⇌ C#CCC=CC=CC(=O)O + water, O: oxidation of the C(=O)-H group with hydrogen peroxide | -3.767 | -3.705
C#CCC=CC=CC=O + hydroxylamine, NO ⇌ C#CCC=CC=CC=NO + water, O: oxime formation | -0.594 | -0.534
C#CCC=CC=CC=O + hydrogen bromide, Br ⇌ C#CCCC(Br)C=CC=O: addition of hydrogen bromide to the C=C bond | -0.544 | -0.068
C#CCC=CC=CC=O + methane, C ⇌ ethylacetylene, C#CCC + C=CC=CC=O: exchange of groups with methane | 0.212 | 0.133
C#CCC=CC=CC=O + hydrogen cyanide, C#N ⇌ C#CCC=CC=CC(O)C#N: addition of hydrogen cyanide to the carbonyl group | -0.391 | 0.087
C#CCC=CC=CC=O + methane, C ⇌ acetylene, C#C + CCC=CC=CC=O: exchange of groups with methane | 0.271 | 0.269